**Calculated effects of one substituent (gas phase, 298.15 K, from a machine-learned potential, ±0.6 kcal/mol)**

Addition of hydrogen cyanide to the carbonyl group with C#N

substituent: molecule | product | reaction enthalpy (kcal/mol)
- methoxymethyl: COCCC(=O)Cc1cccs1 | COCCC(O)(C#N)Cc1cccs1 | -14.7
- carboxy: O=C(O)CC(=O)Cc1cccs1 | N#CC(O)(CC(=O)O)Cc1cccs1 | -13.6
- vinyl: C=CCC(=O)Cc1cccs1 | C=CCC(O)(C#N)Cc1cccs1 | -13.5
- 4-aminophenyl: Nc1ccc(CC(=O)Cc2cccs2)cc1 | N#CC(O)(Cc1ccc(N)cc1)Cc1cccs1 | -12.7
- bromo: O=C(CBr)Cc1cccs1 | N#CC(O)(CBr)Cc1cccs1 | -12.7
- H: CC(=O)Cc1cccs1 | CC(O)(C#N)Cc1cccs1 | -12.7
- trimethylsilyl: C[Si](C)(C)CC(=O)Cc1cccs1 | C[Si](C)(C)CC(O)(C#N)Cc1cccs1 | -9.5

Bond dissociation enthalpy

substituent: molecule | product | bond dissociation enthalpy (kcal/mol)
- 4-cyanophenyl: CCCC(C(=O)O)c1ccc(C#N)cc1 | CCC[CH]c1ccc(C#N)cc1 + O=[C]O | 78.6
- hydroxy: CCCC(O)C(=O)O | CCC[CH]O + O=[C]O | 89.9
- isopropyl: CCCC(C(=O)O)C(C)C | CCC[CH]C(C)C + O=[C]O | 91.4
- methyl: CCCC(C)C(=O)O | C[CH]CCC + O=[C]O | 91.4
- trimethylsilyl: CCCC(C(=O)O)[Si](C)(C)C | CCC[CH][Si](C)(C)C + O=[C]O | 92.8
- H: CCCCC(=O)O | [CH2]CCC + O=[C]O | 93.2

- H: CSc1ccc2ccccc2c1 | CSc1ccc2[c]cccc2c1 + [H] | 111.8
- acetyl: CSc1ccc2cccc(C(C)=O)c2c1 | CSc1ccc2[c]ccc(C(C)=O)c2c1 + [H] | 113.0
- methylthio: CSc1ccc2cccc(SC)c2c1 | CSc1ccc2[c]ccc(SC)c2c1 + [H] | 113.2
- tert-butyl: CSc1ccc2cccc(C(C)(C)C)c2c1 | CSc1ccc2[c]ccc(C(C)(C)C)c2c1 + [H] | 113.2
- vinyl: C=Cc1cccc2ccc(SC)cc12 | C=Cc1cc[c]c2ccc(SC)cc12 + [H] | 113.3
- cyano: CSc1ccc2cccc(C#N)c2c1 | CSc1ccc2[c]ccc(C#N)c2c1 + [H] | 113.3
- nitro: CSc1ccc2cccc([N+](=O)[O-])c2c1 | CSc1ccc2[c]ccc([N+](=O)[O-])c2c1 + [H] | 113.5
- bromo: CSc1ccc2cccc(Br)c2c1 | CSc1ccc2[c]ccc(Br)c2c1 + [H] | 113.6